Bond dissociation enthalpy by substituent, calculated (gas phase, 298.15 K, ±0.5 kcal/mol):

substituent: molecule; product; bond dissociation enthalpy (kcal/mol)
- dimethylamino: CN(C)c1ccc2ccc(Br)cc2n1; CN(C)c1ccc2[c]cc(Br)cc2n1 + [H]; 112.6
- amino: Nc1ccc2ccc(Br)cc2n1; Nc1ccc2[c]cc(Br)cc2n1 + [H]; 112.8
- tert-butyl: CC(C)(C)c1ccc2ccc(Br)cc2n1; CC(C)(C)c1ccc2[c]cc(Br)cc2n1 + [H]; 112.8
- cyclopropyl: Brc1ccc2ccc(C3CC3)nc2c1; Brc1c[c]c2ccc(C3CC3)nc2c1 + [H]; 112.9
- methyl: Cc1ccc2ccc(Br)cc2n1; Cc1ccc2[c]cc(Br)cc2n1 + [H]; 112.9
- ethyl: CCc1ccc2ccc(Br)cc2n1; CCc1ccc2[c]cc(Br)cc2n1 + [H]; 112.9
- isopropyl: CC(C)c1ccc2ccc(Br)cc2n1; CC(C)c1ccc2[c]cc(Br)cc2n1 + [H]; 112.9
- benzyl: Brc1ccc2ccc(Cc3ccccc3)nc2c1; Brc1c[c]c2ccc(Cc3ccccc3)nc2c1 + [H]; 112.9
- phenyl: Brc1ccc2ccc(-c3ccccc3)nc2c1; Brc1c[c]c2ccc(-c3ccccc3)nc2c1 + [H]; 112.9
- methoxy: COc1ccc2ccc(Br)cc2n1; COc1ccc2[c]cc(Br)cc2n1 + [H]; 112.9
- aminomethyl: NCc1ccc2ccc(Br)cc2n1; NCc1ccc2[c]cc(Br)cc2n1 + [H]; 112.9
- vinyl: C=Cc1ccc2ccc(Br)cc2n1; C=Cc1ccc2[c]cc(Br)cc2n1 + [H]; 113.0
- methylthio: CSc1ccc2ccc(Br)cc2n1; CSc1ccc2[c]cc(Br)cc2n1 + [H]; 113.0
- H: Brc1ccc2cccnc2c1; Brc1c[c]c2cccnc2c1 + [H]; 113.0
- hydroxy: Oc1ccc2ccc(Br)cc2n1; Oc1ccc2[c]cc(Br)cc2n1 + [H]; 113.0
- mercapto: Sc1ccc2ccc(Br)cc2n1; Sc1ccc2[c]cc(Br)cc2n1 + [H]; 113.1
- acetamido: CC(=O)Nc1ccc2ccc(Br)cc2n1; CC(=O)Nc1ccc2[c]cc(Br)cc2n1 + [H]; 113.1
- ethynyl: C#Cc1ccc2ccc(Br)cc2n1; C#Cc1ccc2[c]cc(Br)cc2n1 + [H]; 113.1
- acetoxy: CC(=O)Oc1ccc2ccc(Br)cc2n1; CC(=O)Oc1ccc2[c]cc(Br)cc2n1 + [H]; 113.2
- methoxycarbonyl: COC(=O)c1ccc2ccc(Br)cc2n1; COC(=O)c1ccc2[c]cc(Br)cc2n1 + [H]; 113.2
- hydroxymethyl: OCc1ccc2ccc(Br)cc2n1; OCc1ccc2[c]cc(Br)cc2n1 + [H]; 113.2
- fluoro: Fc1ccc2ccc(Br)cc2n1; Fc1ccc2[c]cc(Br)cc2n1 + [H]; 113.2
- chloro: Clc1ccc2ccc(Br)cc2n1; Clc1ccc2[c]cc(Br)cc2n1 + [H]; 113.2
- acetyl: CC(=O)c1ccc2ccc(Br)cc2n1; CC(=O)c1ccc2[c]cc(Br)cc2n1 + [H]; 113.2
- bromo: Brc1ccc2ccc(Br)nc2c1; Brc1c[c]c2ccc(Br)nc2c1 + [H]; 113.2
- formyl: O=Cc1ccc2ccc(Br)cc2n1; O=Cc1ccc2[c]cc(Br)cc2n1 + [H]; 113.3
- carbamoyl: NC(=O)c1ccc2ccc(Br)cc2n1; NC(=O)c1ccc2[c]cc(Br)cc2n1 + [H]; 113.3
- trifluoromethyl: FC(F)(F)c1ccc2ccc(Br)cc2n1; FC(F)(F)c1ccc2[c]cc(Br)cc2n1 + [H]; 113.4
- cyano: N#Cc1ccc2ccc(Br)cc2n1; N#Cc1ccc2[c]cc(Br)cc2n1 + [H]; 113.5
- methylsulfonyl: CS(=O)(=O)c1ccc2ccc(Br)cc2n1; CS(=O)(=O)c1ccc2[c]cc(Br)cc2n1 + [H]; 113.5
- nitro: O=[N+]([O-])c1ccc2ccc(Br)cc2n1; O=[N+]([O-])c1ccc2[c]cc(Br)cc2n1 + [H]; 113.5
- carboxy: O=C(O)c1ccc2ccc(Br)cc2n1; O=C(O)c1ccc2[c]cc(Br)cc2n1 + [H]; 113.6

- methoxycarbonyl: C=CCC(OC)(OC)C(=O)OC; [CH2]OC(CC=C)(OC)C(=O)OC + [H]; 95.7
- H: C=CCC(OC)OC; [CH2]OC(CC=C)OC + [H]; 96.1
- methyl: C=CCC(C)(OC)OC; [CH2]OC(C)(CC=C)OC + [H]; 96.1
- dimethylamino: C=CCC(OC)(OC)N(C)C; [CH2]OC(CC=C)(OC)N(C)C + [H]; 96.2
- mercapto: C=CCC(S)(OC)OC; [CH2]OC(S)(CC=C)OC + [H]; 96.5
- cyclopropyl: C=CCC(OC)(OC)C1CC1; [CH2]OC(CC=C)(OC)C1CC1 + [H]; 96.6
- 4-methoxyphenyl: C=CCC(OC)(OC)c1ccc(OC)cc1; [CH2]OC(CC=C)(OC)c1ccc(OC)cc1 + [H]; 96.7
- vinyl: C=CCC(C=C)(OC)OC; [CH2]OC(C=C)(CC=C)OC + [H]; 96.8
- 4-aminophenyl: C=CCC(OC)(OC)c1ccc(N)cc1; [CH2]OC(CC=C)(OC)c1ccc(N)cc1 + [H]; 97.1
- 4-cyanophenyl: C=CCC(OC)(OC)c1ccc(C#N)cc1; [CH2]OC(CC=C)(OC)c1ccc(C#N)cc1 + [H]; 97.3
- cyano: C=CCC(C#N)(OC)OC; [CH2]OC(C#N)(CC=C)OC + [H]; 97.6
- hydroxy: C=CCC(O)(OC)OC; [CH2]OC(O)(CC=C)OC + [H]; 97.6
- trifluoromethoxy: C=CCC(OC)(OC)OC(F)(F)F; [CH2]OC(CC=C)(OC)OC(F)(F)F + [H]; 98.3